Tautomeric equilibria, calculated (gas phase, 298.15 K, machine-learned potential, ±1.2 kJ/mol):

tautomer A	tautomer B	ΔH (A to B) (kJ/mol)	ΔG (A to B) (kJ/mol)
N=C(S)C(O)O	NC(S)C(=O)O	-67.0	-67.6
NC(S)=C(O)O	NC(S)C(=O)O	-70.9	-73.2
NC(=S)C(O)O	NC(S)C(=O)O	-27.2	-28.7